## Computed bond dissociation enthalpies (isolated molecules, 298.15 K, from a machine-learned potential, ±3 kJ/mol)

### CC1(CNc2cc(Cl)c3c(c2)SCC3)CCc2nccnc2C1

| bond | radicals formed | bond dissociation enthalpy (kJ/mol) |
| --- | --- | --- |
| C-C | methyl radical, [CH3] + Clc1cc(NC[C]2CCc3nccnc3C2)cc2c1CCS2 | 364 |
| C-C | C[C]1CCc2nccnc2C1 + [CH2]Nc1cc(Cl)c2c(c1)SCC2 | 327 |
| C-N | [CH2]C1(C)CCc2nccnc2C1 + [NH]c1cc(Cl)c2c(c1)SCC2 | 308 |
| C-N | CC1(C[NH])CCc2nccnc2C1 + Clc1c[c]cc2c1CCS2 | 417 |
| C-Cl | CC1(CNc2c[c]c3c(c2)SCC3)CCc2nccnc2C1 + chlorine atom, [Cl] | 406 |
| C-H | [CH2]C1(CNc2cc(Cl)c3c(c2)SCC3)CCc2nccnc2C1 + hydrogen atom, [H] | 427 |
| C-H | CC1([CH]Nc2cc(Cl)c3c(c2)SCC3)CCc2nccnc2C1 + hydrogen atom, [H] | 382 |
| N-H | CC1(C[N]c2cc(Cl)c3c(c2)SCC3)CCc2nccnc2C1 + hydrogen atom, [H] | 363 |
| C-H | CC1(CNc2[c]c(Cl)c3c(c2)SCC3)CCc2nccnc2C1 + hydrogen atom, [H] | 478 |
| C-H | CC1(CNc2[c]c3c(c(Cl)c2)CCS3)CCc2nccnc2C1 + hydrogen atom, [H] | 478 |
| C-H | CC1(CNc2cc(Cl)c3c(c2)S[CH]C3)CCc2nccnc2C1 + hydrogen atom, [H] | 381 |
| C-H | CC1(CNc2cc(Cl)c3c(c2)SC[CH]3)CCc2nccnc2C1 + hydrogen atom, [H] | 353 |
| C-H | CC1(CNc2cc(Cl)c3c(c2)SCC3)[CH]Cc2nccnc2C1 + hydrogen atom, [H] | 411 |
| C-H | CC1(CNc2cc(Cl)c3c(c2)SCC3)C[CH]c2nccnc2C1 + hydrogen atom, [H] | 362 |
| C-H | CC1(CNc2cc(Cl)c3c(c2)SCC3)CCc2n[c]cnc2C1 + hydrogen atom, [H] | 447 |
| C-H | CC1(CNc2cc(Cl)c3c(c2)SCC3)CCc2nc[c]nc2C1 + hydrogen atom, [H] | 448 |
| C-H | CC1(CNc2cc(Cl)c3c(c2)SCC3)[CH]c2nccnc2CC1 + hydrogen atom, [H] | 367 |

### CC1(F)CCC(S)CCC1CSc1cnncn1

| bond | radicals formed | bond dissociation enthalpy (kJ/mol) |
| --- | --- | --- |
| C-C | methyl radical, [CH3] + F[C]1CCC(S)CCC1CSc1cnncn1 | 373 |
| C-F | C[C]1CCC(S)CCC1CSc1cnncn1 + fluorine atom, [F] | 475 |
| C-S | CC1(F)CC[CH]CCC1CSc1cnncn1 + sulfanyl radical, [SH] | 309 |
| C-C | CC1(F)[CH]CCC(S)CC1 + [CH2]Sc1cnncn1 | 336 |
| C-S | [CH2]C1CCC(S)CCC1(C)F + [S]c1cnncn1 | 332 |
| C-S | CC1(F)CCC(S)CCC1C[S] + [c]1cnncn1 | 359 |
| C-H | [CH2]C1(F)CCC(S)CCC1CSc1cnncn1 + hydrogen atom, [H] | 440 |
| C-H | CC1(F)[CH]CC(S)CCC1CSc1cnncn1 + hydrogen atom, [H] | 410 |
| C-H | CC1(F)C[CH]C(S)CCC1CSc1cnncn1 + hydrogen atom, [H] | 398 |
| C-H | CC1(F)CC[C](S)CCC1CSc1cnncn1 + hydrogen atom, [H] | 379 |
| S-H | CC1(F)CCC([S])CCC1CSc1cnncn1 + hydrogen atom, [H] | 375 |
| C-H | CC1(F)CCC(S)[CH]CC1CSc1cnncn1 + hydrogen atom, [H] | 411 |
| C-H | CC1(F)CCC(S)C[CH]C1CSc1cnncn1 + hydrogen atom, [H] | 411 |
| C-H | CC1(F)CCC(S)CC[C]1CSc1cnncn1 + hydrogen atom, [H] | 386 |
| C-H | CC1(F)CCC(S)CCC1[CH]Sc1cnncn1 + hydrogen atom, [H] | 400 |
| C-H | CC1(F)CCC(S)CCC1CSc1[c]nncn1 + hydrogen atom, [H] | 457 |
| C-H | CC1(F)CCC(S)CCC1CSc1cnn[c]n1 + hydrogen atom, [H] | 463 |